Computed bonds broken and formed (gas phase, 298.15 K, bond dissociation enthalpies in kcal/mol, from a machine-learned potential, ±0.5 kcal/mol)

CCCCc1ccco1 + CCl → CCCCCc1ccco1 + Cl: ΔH -7.6 kcal/mol
  broken: C-H in CCCCc1ccco1 101.0, C-Cl in CCl 83.6
  formed: C-C in CCCCCc1ccco1 89.2, H-Cl in Cl 103.0